Conformers, computed (isolated molecules, atoms numbered as in the SMILES, hydrogens last, from a machine-learned potential, ±0.1 kcal/mol)

O=C(/C=C/[C@H](O)c1ccc(Cl)cc1)C1CCC1:

conformer	shape	energy above the lowest (kcal/mol)
1	O1-C2-C3-C4 180°; C3-C4-C5-O6 -122°; C4-C5-O6-H21 57°; C4-C5-C7-C8 -75°; O1-C2-C14-C15 -104°	0.00
2	O1-C2-C3-C4 -177°; C3-C4-C5-O6 -120°; C4-C5-O6-H21 57°; C4-C5-C7-C8 -71°; O1-C2-C14-C15 0°	0.09
3	O1-C2-C3-C4 -6°; C3-C4-C5-O6 1°; C4-C5-O6-H21 -173°; C4-C5-C7-C8 -118°; O1-C2-C14-C15 -6°	0.19
4	O1-C2-C3-C4 1°; C3-C4-C5-O6 4°; C4-C5-O6-H21 -173°; C4-C5-C7-C8 68°; O1-C2-C14-C15 100°	0.40
5	O1-C2-C3-C4 -180°; C3-C4-C5-O6 -127°; C4-C5-O6-H21 -174°; C4-C5-C7-C8 78°; O1-C2-C14-C15 2°	0.53

O=C(/C=C\[C@H](O)c1ccc(Cl)cc1)C1CCC1:

conformer	shape	energy above the lowest (kcal/mol)
1	O1-C2-C3-C4 23°; C3-C4-C5-O6 -74°; C4-C5-O6-H21 70°; C4-C5-C7-C8 -68°; O1-C2-C14-C15 -109°; hydrogen bond O6-H···O1 1.98 Å	0.00
2	O1-C2-C3-C4 -35°; C3-C4-C5-O6 67°; C4-C5-O6-H21 -58°; C4-C5-C7-C8 131°; O1-C2-C14-C15 104°; hydrogen bond O6-H···O1 1.86 Å	0.24
3	O1-C2-C3-C4 20°; C3-C4-C5-O6 -73°; C4-C5-O6-H21 70°; C4-C5-C7-C8 107°; O1-C2-C14-C15 -1°; hydrogen bond O6-H···O1 1.97 Å	0.34
4	O1-C2-C3-C4 -9°; C3-C4-C5-O6 -147°; C4-C5-O6-H21 -177°; C4-C5-C7-C8 -104°; O1-C2-C14-C15 -106°	0.82
5	O1-C2-C3-C4 -14°; C3-C4-C5-O6 -145°; C4-C5-O6-H21 -178°; C4-C5-C7-C8 76°; O1-C2-C14-C15 -100°	0.82

O=C(/C=C/[C@H](O)c1ccc([N+](=O)[O-])cc1)C1CC1:

conformer	shape	energy above the lowest (kcal/mol)
1	O1-C2-C3-C4 3°; C3-C4-C5-O6 3°; C4-C5-O6-H22 -179°; C4-C5-C7-C8 74°; C9-C10-N11-O12 0°	0.00
2	O1-C2-C3-C4 -3°; C3-C4-C5-O6 1°; C4-C5-O6-H22 -177°; C4-C5-C7-C8 -112°; C9-C10-N11-O12 -2°	0.02
3	O1-C2-C3-C4 176°; C3-C4-C5-O6 -122°; C4-C5-O6-H22 58°; C4-C5-C7-C8 -67°; C9-C10-N11-O12 -2°	0.18
4	O1-C2-C3-C4 -4°; C3-C4-C5-O6 -123°; C4-C5-O6-H22 52°; C4-C5-C7-C8 112°; C9-C10-N11-O12 -2°	0.43
5	O1-C2-C3-C4 170°; C3-C4-C5-O6 6°; C4-C5-O6-H22 59°; C4-C5-C7-C8 89°; C9-C10-N11-O12 -1°	1.07

O=C(/C=C\[C@H](O)c1ccc([N+](=O)[O-])cc1)C1CC1:

conformer	shape	energy above the lowest (kcal/mol)
1	O1-C2-C3-C4 21°; C3-C4-C5-O6 -73°; C4-C5-O6-H22 70°; C4-C5-C7-C8 117°; C9-C10-N11-O12 180°; hydrogen bond O6-H···O1 1.95 Å	0.00
2	O1-C2-C3-C4 -37°; C3-C4-C5-O6 71°; C4-C5-O6-H22 -59°; C4-C5-C7-C8 -43°; C9-C10-N11-O12 178°; hydrogen bond O6-H···O1 1.88 Å	0.88
3	O1-C2-C3-C4 -22°; C3-C4-C5-O6 59°; C4-C5-O6-H22 -57°; C4-C5-C7-C8 -54°; C9-C10-N11-O12 -1°; hydrogen bond O6-H···O1 1.80 Å	1.20
4	O1-C2-C3-C4 -15°; C3-C4-C5-O6 -143°; C4-C5-O6-H22 180°; C4-C5-C7-C8 -99°; C9-C10-N11-O12 -179°	1.22
5	O1-C2-C3-C4 -12°; C3-C4-C5-O6 -145°; C4-C5-O6-H22 178°; C4-C5-C7-C8 -99°; C9-C10-N11-O12 -179°	1.24

O=C(/C=C/[C@H](O)c1ccc([N+](=O)[O-])cc1)CCl:

conformer	shape	energy above the lowest (kcal/mol)
1	O1-C2-C3-C4 4°; C3-C4-C5-O6 4°; C4-C5-O6-H21 -177°; C4-C5-C7-C8 -110°; C9-C10-N11-O12 1°	0.00
2	O1-C2-C3-C4 -5°; C3-C4-C5-O6 0°; C4-C5-O6-H21 -180°; C4-C5-C7-C8 -107°; C9-C10-N11-O12 -1°	0.21
3	O1-C2-C3-C4 -172°; C3-C4-C5-O6 -119°; C4-C5-O6-H21 61°; C4-C5-C7-C8 122°; C9-C10-N11-O12 179°	0.69
4	O1-C2-C3-C4 -176°; C3-C4-C5-O6 2°; C4-C5-O6-H21 -179°; C4-C5-C7-C8 -108°; C9-C10-N11-O12 180°	0.70
5	O1-C2-C3-C4 8°; C3-C4-C5-O6 11°; C4-C5-O6-H21 61°; C4-C5-C7-C8 -88°; C9-C10-N11-O12 180°	0.88

O=C(/C=C/[C@H](O)c1ccc([N+](=O)[O-])cc1)CO:

conformer	shape	energy above the lowest (kcal/mol)
1	O1-C2-C3-C4 0°; C3-C4-C5-O6 3°; C4-C5-O6-H21 -178°; C4-C5-C7-C8 74°; C9-C10-N11-O12 180°; hydrogen bond O17-H···O1 2.03 Å	0.00
2	O1-C2-C3-C4 -2°; C3-C4-C5-O6 0°; C4-C5-O6-H21 -178°; C4-C5-C7-C8 70°; C9-C10-N11-O12 -180°; hydrogen bond O17-H···O1 2.02 Å	0.02
3	O1-C2-C3-C4 1°; C3-C4-C5-O6 -122°; C4-C5-O6-H21 54°; C4-C5-C7-C8 -76°; C9-C10-N11-O12 -1°; hydrogen bond O17-H···O1 2.03 Å	0.90
4	O1-C2-C3-C4 178°; C3-C4-C5-O6 7°; C4-C5-O6-H21 62°; C4-C5-C7-C8 -92°; C9-C10-N11-O12 -179°; hydrogen bond O17-H···O1 2.00 Å	1.30
5	O1-C2-C3-C4 3°; C3-C4-C5-O6 -129°; C4-C5-O6-H21 -176°; C4-C5-C7-C8 -99°; C9-C10-N11-O12 -1°; hydrogen bond O17-H···O1 2.03 Å	1.43